Reaction enthalpies from bond strengths (computed, isolated molecules, 298.15 K, bond dissociation enthalpies in kcal/mol, ±0.6 kcal/mol)

CC(=O)OCO[SiH2]CCl + Cl → CC(=O)OCCl + O[SiH2]CCl: ΔH 3.2 kcal/mol
  broken: C-O in CC(=O)OCO[SiH2]CCl 101.4, Cl-H in Cl 103.0
  formed: C-Cl in CC(=O)OCCl 80.9, O-H in O[SiH2]CCl 120.3

CC(=O)OCO[SiH2]c1ccc(C)cc1 + O → Cc1ccc(O)cc1 + CC(=O)OCO[SiH3]: ΔH 18.0 kcal/mol
  broken: C-Si in CC(=O)OCO[SiH2]c1ccc(C)cc1 103.7, O-H in O 118.6
  formed: C-O in Cc1ccc(O)cc1 111.2, Si-H in CC(=O)OCO[SiH3] 93.1